# Bond dissociation enthalpies (calculated, isolated molecules, 298.15 K, ±0.5 kcal/mol)

## [C-]#[N+]C[N+](=O)[O-]

| bond | radicals formed | bond dissociation enthalpy (kcal/mol) |
| --- | --- | --- |
| C-H | [C-]#[N+][CH][N+](=O)[O-] + hydrogen atom, [H] | 91.3 |
| C-N | [C-]#[N+][CH2] + O=[N+][O-] | 45.7 |

## [C-]#[N+]Cc1ccc(C#N)cc1

| bond | radicals formed | bond dissociation enthalpy (kcal/mol) |
| --- | --- | --- |
| C-C | [C-]#[N+][CH2] + N#Cc1cc[c]cc1 | 95.1 |
| C-C | [C-]#[N+]Cc1cc[c]cc1 + [C]#N | 132.9 |
| C-H | [C-]#[N+][CH]c1ccc(C#N)cc1 + hydrogen atom, [H] | 81.3 |
| C-H | [C-]#[N+]Cc1[c]cc(C#N)cc1 + hydrogen atom, [H] | 113.9 |
| C-H | [C-]#[N+]Cc1c[c]c(C#N)cc1 + hydrogen atom, [H] | 114.9 |

## [C-]#[N+]Cc1ccc(F)cc1

| bond | radicals formed | bond dissociation enthalpy (kcal/mol) |
| --- | --- | --- |
| C-C | [C-]#[N+][CH2] + Fc1cc[c]cc1 | 96.2 |
| C-F | [C-]#[N+]Cc1cc[c]cc1 + fluorine atom, [F] | 126.5 |
| C-H | [C-]#[N+][CH]c1ccc(F)cc1 + hydrogen atom, [H] | 81.8 |
| C-H | [C-]#[N+]Cc1[c]cc(F)cc1 + hydrogen atom, [H] | 113.5 |
| C-H | [C-]#[N+]Cc1c[c]c(F)cc1 + hydrogen atom, [H] | 115.6 |

## [C-]#[N+]Cc1ccc(OC)cc1

| bond | radicals formed | bond dissociation enthalpy (kcal/mol) |
| --- | --- | --- |
| C-C | [C-]#[N+][CH2] + COc1cc[c]cc1 | 97.0 |
| C-O | [C-]#[N+]Cc1cc[c]cc1 + methoxy radical, C[O] | 102.3 |
| C-O | [C-]#[N+]Cc1ccc([O])cc1 + methyl radical, [CH3] | 66.3 |
| C-H | [C-]#[N+][CH]c1ccc(OC)cc1 + hydrogen atom, [H] | 81.1 |
| C-H | [C-]#[N+]Cc1[c]cc(OC)cc1 + hydrogen atom, [H] | 112.2 |
| C-H | [C-]#[N+]Cc1c[c]c(OC)cc1 + hydrogen atom, [H] | 112.9 |
| C-H | [C-]#[N+]Cc1ccc(O[CH2])cc1 + hydrogen atom, [H] | 98.0 |

## [C-]#[N+]Cc1ccco1

| bond | radicals formed | bond dissociation enthalpy (kcal/mol) |
| --- | --- | --- |
| C-C | [C-]#[N+][CH2] + [c]1ccco1 | 104.0 |
| C-H | [C-]#[N+][CH]c1ccco1 + hydrogen atom, [H] | 80.4 |
| C-H | [C-]#[N+]Cc1[c]cco1 + hydrogen atom, [H] | 121.3 |
| C-H | [C-]#[N+]Cc1c[c]co1 + hydrogen atom, [H] | 120.2 |
| C-H | [C-]#[N+]Cc1cc[c]o1 + hydrogen atom, [H] | 120.4 |

## C#CCC[SiH2]c1ccc(F)cc1

| bond | radicals formed | bond dissociation enthalpy (kcal/mol) |
| --- | --- | --- |
| C-C | [C]#C + [CH2]C[SiH2]c1ccc(F)cc1 | 122.9 |
| C-C | C#C[CH2] + [CH2][SiH2]c1ccc(F)cc1 | 76.5 |
| C-Si | C#CC[CH2] + Fc1ccc([SiH2])cc1 | 86.8 |
| C-Si | C#CCC[SiH2] + Fc1cc[c]cc1 | 102.0 |
| C-F | C#CCC[SiH2]c1cc[c]cc1 + fluorine atom, [F] | 126.6 |
| C-H | [C]#CCC[SiH2]c1ccc(F)cc1 + hydrogen atom, [H] | 133.3 |
| C-H | C#C[CH]C[SiH2]c1ccc(F)cc1 + hydrogen atom, [H] | 86.9 |
| C-H | C#CC[CH][SiH2]c1ccc(F)cc1 + hydrogen atom, [H] | 98.5 |
| Si-H | C#CCC[SiH]c1ccc(F)cc1 + hydrogen atom, [H] | 92.4 |
| C-H | C#CCC[SiH2]c1[c]cc(F)cc1 + hydrogen atom, [H] | 112.0 |
| C-H | C#CCC[SiH2]c1c[c]c(F)cc1 + hydrogen atom, [H] | 114.8 |